# Computed deprotonation enthalpies (isolated molecules, 298.15 K, machine-learned potential, ±2 kJ/mol)

## O=Cc1c[nH]c2cc(C3CC3)ccc12

| ion formed | atom | deprotonation enthalpy (kJ/mol) |
| --- | --- | --- |
| O=Cc1c[n-]c2cc(C3CC3)ccc12 | N | 1401.0 |

## C#Cc1c[nH]c([N+](=O)[O-])n1

| ion formed | atom | deprotonation enthalpy (kJ/mol) |
| --- | --- | --- |
| C#Cc1c[n-]c([N+](=O)[O-])n1 | N | 1345.6 |
| [C-]#Cc1c[nH]c([N+](=O)[O-])n1 | C | 1521.8 |